Computed electron affinities of radicals (isolated molecules, 298.15 K, from a machine-learned potential, ±0.02 eV)

radical: anion, electron affinity (eV)
- C1COC[N]C2COCCC2C1: C1COC[N-]C2COCCC2C1, 1.649
- COC(=O)C1=Nc2ccc(C=O)cc2[N]1: COC(=O)c1nc2ccc(C=O)cc2[n-]1, 4.007